# Electron affinities of radicals, calculated (isolated molecules, 298.15 K, machine-learned potential, ±0.03 eV)

radical	anion	electron affinity (eV)
[CH2]C(=O)OC1CCCCC1C(=O)O	[CH2-]C(=O)OC1CCCCC1C(=O)O	1.946
CC(=O)NC(O)(O)Cc1ccc([NH])cc1	CC(=O)NC(O)(O)Cc1ccc([NH-])cc1	1.966
CC(=O)OC1CCCC[C]1C(=O)O	CC(=O)OC1CCCC[C-]1C(=O)O	2.109
[CH2]C(=O)NC(O)(O)Cc1ccc(N)cc1	[CH2-]C(=O)NC(O)(O)Cc1ccc(N)cc1	2.178
C=CCN=CC[O]	C=CCN=CC[O-]	2.233
CC(c1csc(NC(=O)c2cocn2)n1)c1cnn([CH]C=O)n1	CC(c1csc(NC(=O)c2cocn2)n1)c1cnn([CH-]C=O)n1	2.284
O=C([CH]Br)C=CCS	O=C(C=CCS)[CH-]Br	2.516
COc1ccc(CN(C)C=CC([NH])=O)cc1	COc1ccc(CN(C)C=CC([NH-])=O)cc1	2.644
CCN1CC(CB(O)O)C([S])(C(=O)OC)S1	CCN1CC(CB(O)O)C([S-])(C(=O)OC)S1	2.659
O=C(C=CC[S])CBr	O=C(C=CC[S-])CBr	2.727
CC(=O)NC([O])(O)Cc1ccc(N)cc1	CC(=O)NC([O-])(O)Cc1ccc(N)cc1	3.110
O=C[CH]C(=O)c1cccc(F)c1	O=C[CH-]C(=O)c1cccc(F)c1	3.182
CCN1CC(CB([O])O)C(S)(C(=O)OC)S1	CCN1CC(CB([O-])O)C(S)(C(=O)OC)S1	3.327
CC(=O)[N]C(O)(O)Cc1ccc(N)cc1	CC(=O)[N-]C(O)(O)Cc1ccc(N)cc1	3.371
CC(c1csc([N]C(=O)c2cocn2)n1)c1cnn(CC=O)n1	CC(c1csc([N-]C(=O)c2cocn2)n1)c1cnn(CC=O)n1	3.435
CC(=O)OC1CCCCC1C([O])=O	CC(=O)OC1CCCCC1C(=O)[O-]	3.597
COc1cc(C#N)nc(C([O])=O)n1	COc1cc(C#N)nc(C(=O)[O-])n1	3.906
NCCCCOP([O])(=O)O	NCCCCOP(=O)([O-])O	4.168